Calculated enthalpies of isomers of C8H11F2N (isolated molecules, 298.15 K, from a machine-learned potential, ±0.9 kJ/mol)

isomer: ΔH relative to the lowest isomer listed (kJ/mol)
C=C/C=C/N[C@@H](C=C)C(F)F: 0
C=C/C=C\N[C@@H](C=C)C(F)F: 4